Distorted molecules, computed positions (Å) and forces (eV/Å, ±0.009). Atoms in the order of the SMILES, hydrogens last

# C=C(C)CCN=[N+]=[N-]

Energy above the relaxed shape: 0.156 eV

atom  x (Å)   y (Å)   z (Å)   Fx (eV/Å)  Fy (eV/Å)  Fz (eV/Å)
C1    -1.737  -0.438  -0.794  -0.827     2.343      2.833
C2    -0.881  -0.215  0.206   -0.078     0.064      0.036
C3    -1.189  0.734   1.324   0.030      -0.008     0.025
C4    0.453   -0.908  0.253   -0.033     0.010      -0.039
C5    1.632   0.059   0.295   0.030      -0.014     -0.005
N6    1.612   1.050   -0.797  -0.013     -0.002     -0.048
N7    1.476   0.562   -1.920  0.013      0.025      0.066
N8    1.351   0.225   -2.997  -0.006     -0.010     -0.030
H9    -1.511  -1.059  -1.538  0.887      -2.445     -2.924
H10   -2.700  0.052   -0.828  0.005      0.039      0.057
H11   -2.214  1.091   1.263   0.005      0.003      -0.006
H12   -0.526  1.601   1.291   -0.009     -0.008     0.006
H13   -1.047  0.253   2.294   -0.002     0.011      -0.010
H14   0.516   -1.535  1.147   -0.001     -0.012     0.012
H15   0.552   -1.570  -0.609  0.006      -0.001     0.008
H16   2.572   -0.496  0.269   -0.004     0.001      0.005
H17   1.622   0.650   1.205   -0.005     0.002      0.012

# C=C[C@@H](N/C=C\F)OC(C)=O

Energy above the relaxed shape: 11.373 eV

atom  x (Å)   y (Å)   z (Å)   Fx (eV/Å)  Fy (eV/Å)  Fz (eV/Å)
C1    -0.431  -2.286  1.817   1.618      17.277     -6.715
C2    0.768   -1.484  1.300   -14.498    1.766      1.562
C3    0.660   -0.033  0.852   -3.122     -3.827     3.990
N4    1.517   0.023   -0.098  4.707      0.274      -9.681
C5    1.147   -1.049  -1.397  5.916      12.309     -0.791
C6    1.622   -0.402  -2.536  -5.272     -10.380    -0.965
F7    2.034   0.750   -2.750  1.325      3.317      -0.086
O8    -0.735  0.216   0.622   0.960      2.916      -0.604
C9    -0.768  1.719   0.322   -29.890    -23.245    0.925
C10   -2.417  1.983   0.020   5.450      1.795      1.997
O11   -0.020  2.363   0.302   26.407     21.911     -0.593
H12   -0.319  -3.141  1.985   1.426      -12.780    2.923
H13   -1.354  -1.767  1.451   0.510      -1.119     1.080
H14   1.488   -1.955  1.566   9.885      -4.629     2.416
H15   1.077   0.638   1.522   -0.036     1.298      2.462
H16   1.883   0.998   -0.426  -1.322     -2.579     0.550
H17   0.740   -1.832  -1.024  -2.469     -5.330     1.309
H18   1.243   -1.203  -3.538  1.710      3.025      2.322
H19   -2.377  3.018   -0.206  -0.883     1.113      0.569
H20   -2.943  1.559   0.797   -1.401     -0.484     1.313
H21   -2.417  1.538   -0.859  -1.017     -2.627     -3.980